Calculated electron affinities of radicals (gas phase, 298.15 K, from a machine-learned potential, ±2 kJ/mol)

radical: anion | electron affinity (kJ/mol)
COC(=O)[CH]C(=O)OCC(C)C: COC(=O)[CH-]C(=O)OCC(C)C | 266.0